Conformers (calculated, isolated molecules, atoms numbered as in the SMILES, hydrogens last, ±0.004 eV)

**CCC(=O)n1cc([C@@H](C)Cc2noc3nnncc23)nc1CC**

conformer  shape                                                                                        relative energy (eV)
1          C1-C2-C3-O4 4°; C2-C3-N5-C6 157°; C6-C7-C8-C9 133°; C7-C8-C10-C11 52°; C8-C10-C11-N12 88°    0.000
2          C1-C2-C3-O4 0°; C2-C3-N5-C6 -1°; C6-C7-C8-C9 -34°; C7-C8-C10-C11 49°; C8-C10-C11-N12 96°     0.011
3          C1-C2-C3-O4 2°; C2-C3-N5-C6 -1°; C6-C7-C8-C9 -112°; C7-C8-C10-C11 60°; C8-C10-C11-N12 -124°  0.034
4          C1-C2-C3-O4 0°; C2-C3-N5-C6 0°; C6-C7-C8-C9 -3°; C7-C8-C10-C11 162°; C8-C10-C11-N12 107°     0.036
5          C1-C2-C3-O4 98°; C2-C3-N5-C6 -5°; C6-C7-C8-C9 -5°; C7-C8-C10-C11 162°; C8-C10-C11-N12 108°   0.087

**CCC(=O)n1cnc(F)c1**

conformer  shape                               relative energy (eV)
1          C1-C2-C3-O4 -1°; C2-C3-N5-C6 1°     0.000
2          C1-C2-C3-O4 -1°; C2-C3-N5-C6 -180°  0.007
3          C1-C2-C3-O4 95°; C2-C3-N5-C6 -3°    0.039
4          C1-C2-C3-O4 98°; C2-C3-N5-C6 176°   0.053

17
CCC(=O)n1cnc(F)c1 conformer 1, 0.000 eV
C -2.7479 0.6283 -0.3673
C -1.4489 0.2949 0.3436
C -0.3148 0.1045 -0.6314
O -0.4214 0.1937 -1.8263
N 0.9405 -0.1997 -0.0629
C 1.2693 -0.3561 1.2613
N 2.5328 -0.6447 1.4246
C 3.0343 -0.6746 0.1590
F 4.3117 -0.9428 -0.0335
C 2.1045 -0.4099 -0.7932
H -2.6509 1.5485 -0.9378
H -3.5492 0.7506 0.3579
H -3.0227 -0.1621 -1.0611
H -1.5474 -0.6188 0.9332
H -1.1700 1.0854 1.0430
H 0.5510 -0.2487 2.0536
H 2.1291 -0.3483 -1.8626

17
CCC(=O)n1cnc(F)c1 conformer 2, 0.007 eV
C -0.8819 2.5491 0.8052
C -0.0215 1.4179 0.2739
C -0.7405 0.0958 0.3176
O -1.8591 -0.0629 0.7319
N -0.0098 -1.0087 -0.1729
C -0.4877 -2.2937 -0.2233
N 0.3856 -3.1254 -0.7280
C 1.4646 -2.3481 -1.0125
F 2.5455 -2.8867 -1.5445
C 1.2821 -1.0412 -0.6944
H -1.7921 2.6492 0.2193
H -0.3338 3.4874 0.7605
H -1.1724 2.3635 1.8361
H 0.9013 1.3170 0.8492
H 0.2809 1.6025 -0.7591
H -1.4753 -2.5351 0.1248
H 1.9141 -0.1808 -0.7837

17
CCC(=O)n1cnc(F)c1 conformer 3, 0.039 eV
C -0.4902 2.1476 0.8159
C -1.1415 0.7895 1.0849
C -0.1122 -0.3080 1.0760
O 0.4219 -0.7373 2.0658
N 0.2627 -0.8072 -0.1901
C -0.2165 -0.4639 -1.4316
N 0.3822 -1.1188 -2.3899
C 1.2793 -1.9123 -1.7415
F 2.0612 -2.7181 -2.4338
C 1.2517 -1.7629 -0.3931
H 0.2777 2.3526 1.5591
H -1.2364 2.9368 0.8681
H -0.0275 2.1812 -0.1692
H -1.9267 0.5868 0.3580
H -1.5868 0.7749 2.0762
H -0.9940 0.2645 -1.5720
H 1.7954 -2.2054 0.4172

17
CCC(=O)n1cnc(F)c1 conformer 4, 0.053 eV
C 1.4922 -0.3591 1.6707
C 1.7086 -0.1248 0.1738
C 0.7392 0.8958 -0.3532
O 1.0011 2.0607 -0.5097
N -0.5662 0.4300 -0.6287
C -1.5978 1.2350 -1.0431
N -2.7070 0.5664 -1.2183
C -2.3795 -0.7157 -0.9047
F -3.2905 -1.6676 -0.9793
C -1.0815 -0.8621 -0.5355
H 2.2123 -1.0847 2.0419
H 0.4916 -0.7351 1.8772
H 1.6276 0.5694 2.2216
H 1.6121 -1.0577 -0.3800
H 2.7025 0.2770 -0.0056
H -1.4549 2.2894 -1.1917
H -0.5098 -1.7169 -0.2354

**CCC(=O)n1nnc(NC(=O)OC)c1C**

conformer  shape                                                                                          relative energy (eV)
1          C1-C2-C3-O4 2°; C2-C3-N5-N6 3°; N7-C8-N9-C10 125°; C8-N9-C10-O11 14°; N9-C10-O12-C13 -178°     0.000
2          C1-C2-C3-O4 97°; C2-C3-N5-N6 -2°; N7-C8-N9-C10 125°; C8-N9-C10-O11 15°; N9-C10-O12-C13 -178°   0.025
3          C1-C2-C3-O4 0°; C2-C3-N5-N6 -3°; N7-C8-N9-C10 -116°; C8-N9-C10-O11 167°; N9-C10-O12-C13 -180°  0.065
4          C1-C2-C3-O4 96°; C2-C3-N5-N6 -1°; N7-C8-N9-C10 115°; C8-N9-C10-O11 -167°; N9-C10-O12-C13 179°  0.091

**CC[C@@](Br)(N(CCC(F)(F)F)c1cnno1)S(N)(=O)=O**

conformer  shape                                                                                        relative energy (eV)
1          C1-C2-C3-Br4 -69°; C2-C3-N5-C6 -155°; C3-N5-C6-C7 102°; N5-C6-C7-C8 -173°; C6-C7-C8-F9 61°   0.000
2          C1-C2-C3-Br4 -55°; C2-C3-N5-C6 18°; C3-N5-C6-C7 90°; N5-C6-C7-C8 170°; C6-C7-C8-F9 58°       0.026
3          C1-C2-C3-Br4 -172°; C2-C3-N5-C6 152°; C3-N5-C6-C7 83°; N5-C6-C7-C8 -179°; C6-C7-C8-F9 -59°   0.065
4          C1-C2-C3-Br4 -67°; C2-C3-N5-C6 -164°; C3-N5-C6-C7 136°; N5-C6-C7-C8 -75°; C6-C7-C8-F9 64°    0.066
5          C1-C2-C3-Br4 -174°; C2-C3-N5-C6 170°; C3-N5-C6-C7 -107°; N5-C6-C7-C8 -167°; C6-C7-C8-F9 63°  0.087

**CC[C@@H](Br)Oc1cccc(OB(O)OCCO)c1**

conformer  shape                                                                                                                               relative energy (eV)
1          C1-C2-C3-Br4 64°; C2-C3-O5-C6 165°; C3-O5-C6-C7 1°; C9-C10-O11-B12 127°; C10-O11-B12-O13 178°                                       0.000
2          C1-C2-C3-Br4 -66°; C2-C3-O5-C6 161°; C3-O5-C6-C7 -173°; C9-C10-O11-B12 80°; C10-O11-B12-O13 -179°                                   0.000
3          C1-C2-C3-Br4 -67°; C2-C3-O5-C6 163°; C3-O5-C6-C7 5°; C9-C10-O11-B12 97°; C10-O11-B12-O13 1°                                         0.039
4          C1-C2-C3-Br4 64°; C2-C3-O5-C6 164°; C3-O5-C6-C7 -177°; C9-C10-O11-B12 106°; C10-O11-B12-O13 174°; hydrogen bond O13-H···O17 1.88 Å  0.081
5          C1-C2-C3-Br4 174°; C2-C3-O5-C6 162°; C3-O5-C6-C7 6°; C9-C10-O11-B12 -55°; C10-O11-B12-O13 -5°                                       0.105

**CC[C@@H](Br)n1cnc2c1NCCCC2**

conformer  shape                                relative energy (eV)
1          C1-C2-C3-Br4 176°; C2-C3-N5-C6 114°  0.000
2          C1-C2-C3-Br4 67°; C2-C3-N5-C6 134°   0.015
3          C1-C2-C3-Br4 177°; C2-C3-N5-C6 110°  0.020
4          C1-C2-C3-Br4 -47°; C2-C3-N5-C6 -23°  0.032
5          C1-C2-C3-Br4 62°; C2-C3-N5-C6 111°   0.059